Conformers, computed (gas phase, atoms numbered as in the SMILES, hydrogens last, ±0.1 kcal/mol)

CSc1ccc(P(C)C)c([Si](C)(C)C)c1/N=C/c1cnncn1

conformer: shape, relative energy (kcal/mol)
1: C1-S2-C3-C4 5°; C5-C6-P7-C8 45°; C6-C10-Si11-C12 -160°; C10-C15-N16-C17 63°; N16-C17-C18-C19 -2°, 0.00
2: C1-S2-C3-C4 -118°; C5-C6-P7-C8 -44°; C6-C10-Si11-C12 -70°; C10-C15-N16-C17 -111°; N16-C17-C18-C19 3°, 0.64
3: C1-S2-C3-C4 99°; C5-C6-P7-C8 -45°; C6-C10-Si11-C12 -78°; C10-C15-N16-C17 -72°; N16-C17-C18-C19 2°, 2.21
4: C1-S2-C3-C4 -75°; C5-C6-P7-C8 42°; C6-C10-Si11-C12 -170°; C10-C15-N16-C17 116°; N16-C17-C18-C19 -3°, 2.45

CSc1ccc(P(C)C)c([Si](C)(C)C)c1/N=C\c1cnncn1

1: C1-S2-C3-C4 -5°; C5-C6-P7-C8 -50°; C6-C10-Si11-C12 -71°; C10-C15-N16-C17 -74°; N16-C17-C18-C19 -31°, 0.00
2: C1-S2-C3-C4 -121°; C5-C6-P7-C8 59°; C6-C10-Si11-C12 169°; C10-C15-N16-C17 -106°; N16-C17-C18-C19 20°, 1.05
3: C1-S2-C3-C4 122°; C5-C6-P7-C8 -58°; C6-C10-Si11-C12 -50°; C10-C15-N16-C17 105°; N16-C17-C18-C19 -18°, 1.10
4: C1-S2-C3-C4 1°; C5-C6-P7-C8 -108°; C6-C10-Si11-C12 9°; C10-C15-N16-C17 -106°; N16-C17-C18-C19 19°, 1.21

CSc1ccc(P(C)C)cc1

1: C1-S2-C3-C4 1°; C5-C6-P7-C8 -135°, 0.00
2: C1-S2-C3-C4 55°; C5-C6-P7-C8 -48°, 1.26

CSc1ccc([P@](C)CCOc2nnsn2)cc1C

1: C1-S2-C3-C4 -113°; C5-C6-P7-C8 -123°; C6-P7-C9-C10 -72°; P7-C9-C10-O11 78°; C9-C10-O11-C12 -109°, 0.00
2: C1-S2-C3-C4 -115°; C5-C6-P7-C8 168°; C6-P7-C9-C10 70°; P7-C9-C10-O11 -51°; C9-C10-O11-C12 -73°, 0.83
3: C1-S2-C3-C4 -113°; C5-C6-P7-C8 -28°; C6-P7-C9-C10 50°; P7-C9-C10-O11 -178°; C9-C10-O11-C12 80°, 2.11
4: C1-S2-C3-C4 -98°; C5-C6-P7-C8 37°; C6-P7-C9-C10 -80°; P7-C9-C10-O11 66°; C9-C10-O11-C12 -169°, 2.74

CSc1ccc(S(=O)(=O)Nc2ccc(Cl)c(O)n2)o1

1: C1-S2-C3-C4 122°; C5-C6-S7-O8 4°; C6-S7-N10-C11 -53°; S7-N10-C11-C12 -37°; C14-C16-O17-H28 179°, 0.00
2: C1-S2-C3-C4 -127°; C5-C6-S7-O8 -138°; C6-S7-N10-C11 -49°; S7-N10-C11-C12 -58°; C14-C16-O17-H28 -2°, 0.49
3: C1-S2-C3-C4 -127°; C5-C6-S7-O8 139°; C6-S7-N10-C11 -62°; S7-N10-C11-C12 -41°; C14-C16-O17-H28 180°, 0.61
4: C1-S2-C3-C4 -1°; C5-C6-S7-O8 0°; C6-S7-N10-C11 -55°; S7-N10-C11-C12 -35°; C14-C16-O17-H28 0°, 1.65
5: C1-S2-C3-C4 1°; C5-C6-S7-O8 -2°; C6-S7-N10-C11 -55°; S7-N10-C11-C12 -33°; C14-C16-O17-H28 0°, 1.66

CSc1ccc(S(N)(=O)=O)c2cc(CN)cc(C)c12

1: C1-S2-C3-C4 103°; C5-C6-S7-N8 -117°; C6-S7-N8-H25 114°; C12-C13-C14-N15 7°; C13-C14-N15-H30 -175°, 0.00
2: C1-S2-C3-C4 -107°; C5-C6-S7-N8 -117°; C6-S7-N8-H25 98°; C12-C13-C14-N15 130°; C13-C14-N15-H30 -66°, 0.22
3: C1-S2-C3-C4 -107°; C5-C6-S7-N8 -117°; C6-S7-N8-H25 -136°; C12-C13-C14-N15 -103°; C13-C14-N15-H30 55°, 0.70
4: C1-S2-C3-C4 107°; C5-C6-S7-N8 -115°; C6-S7-N8-H25 -139°; C12-C13-C14-N15 -107°; C13-C14-N15-H30 55°, 0.85
5: C1-S2-C3-C4 -106°; C5-C6-S7-N8 -1°; C6-S7-N8-H25 116°; C12-C13-C14-N15 -128°; C13-C14-N15-H30 -177°, 0.96